Isomers of C6H8O, calculated (gas phase, 298.15 K, machine-learned potential, ±0.7 kJ/mol)

| isomer | relative enthalpy (kJ/mol) |
| --- | --- |
| C#C[C@H]1CC[C@H]1O | 0 |
| C#C[C@H]1CC[C@@H]1O | 1 |